## Computed isomers of C10H18N2S (isolated molecules, 298.15 K, machine-learned potential, ±1 kJ/mol)

isomer: ΔH relative to the lowest isomer listed (kJ/mol)
CN1C[C@@H]2SC[C@H]3CCNC[C@]32C1: 0.0
CN1C[C@@H]2SC[C@@H]3CCNC[C@]32C1: 6.3
CN1C[C@@H]2SC[C@@H]3CCNC[C@@]32C1: 53.5
CN1C[C@@H]2SC[C@H]3CCNC[C@@]32C1: 145.4